Computed enthalpies of isomers (gas phase, 298.15 K)

C13H19N5 (±0.3 kcal/mol):

isomer,ΔH relative to the lowest isomer listed (kcal/mol)
c1ncc(/N=N/[C@@H]2CNCC[C@H]3CCC[C@H]32)cn1,0.3
c1ncc(/N=N/[C@@H]2CNCC[C@H]3CCC[C@@H]32)cn1,0.2
c1ncc(/N=N/[C@@H]2CNCC[C@@H]3CCC[C@H]32)cn1,0.0

C10H12O2 (±0.2 kcal/mol):

isomer,ΔH relative to the lowest isomer listed (kcal/mol)
C#CC/C=C\[C@@H](OC=C)C(C)=O,2.2
C#CC/C=C/[C@@H](OC=C)C(C)=O,0.0

C9H14N4O2S (±0.7 kcal/mol):

isomer,ΔH relative to the lowest isomer listed (kcal/mol)
Sc1nnoc1CN[C@@]12CCN[C@@H]1CCO2,54.5
O=S(=O)(Nc1ccnnn1)C1CCCCC1,37.7
CCN1CN[C@@H](S(=O)(=O)c2ccncn2)C1,31.7
NC(=O)CO[C@@H]1CCCCNc2nsnc21,0.0

C8H16O2Si (±0.5 kcal/mol):

isomer,ΔH relative to the lowest isomer listed (kcal/mol)
C[Si](C)(C)/C=C/OC[C@@H]1CO1,45.5
C#CC[C@@H](O)[C@H](O)[Si](C)(C)C,41.3
C[Si](C)(C)/C=C/[C@@H](O)[C@@H]1CO1,38.9
C=C[C@@H]([SiH3])OC(=O)CC(C)C,34.4
COC(=O)[C@@H]1C[C@H]1[Si](C)(C)C,6.4
CCOC(=O)/C=C/[Si](C)(C)C,0.0

C8H14O (±0.4 kcal/mol):

isomer,ΔH relative to the lowest isomer listed (kcal/mol)
C#C[C@@H](CO)CC(C)C,25.0
CC#CC[C@@H](CC)CO,22.8
C=CCC[C@@H](C=C)CO,16.6
CC[C@@H](CC=O)C1CC1,10.0
C[C@@H](CC=O)CC1CC1,9.9
O=CCCCC1CCC1,9.0
C[C@@H](CC=O)C1CCC1,7.1
C=C(C)C[C@@H](C)CC=O,0.0

C8H10N2O3 (±0.2 kcal/mol):

isomer,ΔH relative to the lowest isomer listed (kcal/mol)
C=C[C@@H]1C(=O)NC(=O)[C@@H]1NC(C)=O,0.4
C=C[C@@H]1C(=O)NC(=O)[C@H]1NC(C)=O,0.0

C7H5N7 (±0.6 kcal/mol):

isomer,ΔH relative to the lowest isomer listed (kcal/mol)
C#Cn1cnnc1/N=C/n1nccn1,37.9
N#Cc1ccc(Cc2nnn[nH]2)nn1,0.0

C2H7N3 (±0.15 kcal/mol):

isomer,ΔH relative to the lowest isomer listed (kcal/mol)
NC/C=N/N,0.2
NC/C=N\N,0.0